# Calculated heats of reaction (gas phase, 298.15 K, ±3 kJ/mol)

reaction,type,ΔH (kJ/mol),Gibbs energy of reaction (kJ/mol)
CC(OC(F)(F)F)OS(C)(=O)=O + C ⇌ CC + CS(=O)(=O)OCOC(F)(F)F,exchange of groups with methane,34,29
CC(OC(F)(F)F)OS(C)(=O)=O + N ⇌ CC(N)OC(F)(F)F + CS(=O)(=O)O,exchange of methylsulfonyloxy for amino,-14,-22
CC(OC(F)(F)F)OS(C)(=O)=O + ClCl ⇌ CC(Cl)(OC(F)(F)F)OS(C)(=O)=O + Cl,chlorination of a saturated carbon,-91,-86
CC(OC(F)(F)F)OS(C)(=O)=O + O ⇌ CC(O)OC(F)(F)F + CS(=O)(=O)O,hydrolysis of the sulfonate or sulfate,-2,-10